## Electron affinities of radicals (calculated, isolated molecules, 298.15 K, machine-learned potential, ±0.5 kcal/mol)

radical	anion	electron affinity (kcal/mol)
CC(C)c1cocc1[O]	CC(C)c1cocc1[O-]	42.1
CCc1cocc1C([O])=O	CCc1cocc1C(=O)[O-]	84.1